# Electron affinities of radicals (computed, gas phase, 298.15 K, ±1.9 kJ/mol)

radical,anion,electron affinity (kJ/mol)
[NH]c1cscc1C1CC1,[NH-]c1cscc1C1CC1,141
[NH]c1cscc1CO,[NH-]c1cscc1CO,179
Nc1cscc1C[O],Nc1cscc1C[O-],242